## Tautomers, calculated (isolated molecules, 298.15 K, from a machine-learned potential, ±0.02 eV)

tautomer A	tautomer B	ΔH (A to B) (eV)	ΔG (A to B) (eV)	B at equilibrium (%)
O=[N+]([O-])C=C(O)CC=CCO	O=C(C=CCCO)C[N+](=O)[O-]	-0.069	-0.075	95
O=[N+]([O-])C=C(O)C=CCCO	O=C(C=CCCO)C[N+](=O)[O-]	0.096	0.073	6
[O-][N+](O)=C=C(O)CC=CCO	O=C(C=CCCO)C[N+](=O)[O-]	-2.089	-2.059	>99
O=[N+]([O-])CC(O)=CC=CCO	O=C(C=CCCO)C[N+](=O)[O-]	-0.193	-0.183	>99
COC1CCN(C(=N)O)C1	COC1CCN(C(N)=O)C1	-0.649	-0.647	>99
C=CC(=CO)CF	C=CC(C=O)CF	-0.140	-0.167	>99